## Reaction thermochemistry, calculated (isolated molecules, 298.15 K, ±3 kJ/mol)

| reaction | type | heat of reaction (kJ/mol) |
| --- | --- | --- |
| CC(CCS(C)(=O)=O)C(=O)O + ClCl (chlorine) -> CC(CC(Cl)S(C)(=O)=O)C(=O)O + Cl (hydrogen chloride) | chlorination of a saturated carbon | -110.7 |
| CC(CCS(C)(=O)=O)C(C)(C)C + ClCl (chlorine) -> CC(C)(C)C(CCl)CCS(C)(=O)=O + Cl (hydrogen chloride) | chlorination of a saturated carbon | -118.0 |
| CC(CCS(C)(=O)=O)C(F)(F)F + C (methane) -> CCC(F)(F)F + CCCS(C)(=O)=O | exchange of groups with methane | 10.5 |
| CC(CCS(C)(=O)=O)Cc1ccccc1 + C (methane) -> CCCS(C)(=O)=O + CCCc1ccccc1 | exchange of groups with methane | 21.0 |
| CC(CCS(C)(=O)=O)N(C)C + C (methane) -> CCCS(C)(=O)=O + CCN(C)C | exchange of groups with methane | 20.6 |
| CC(CCS(C)(=O)=O)OO + C (methane) -> CC (ethane) + CS(=O)(=O)CCCOO | exchange of groups with methane | 37.3 |